# Bond lengths and angles, computed (isolated molecules, atoms numbered as in the SMILES, hydrogens last)

## CN[C@H]1C[C@@H](CC2(B(O)O)CCOCC2)[C@@H]1N(C)c1nc[nH]n1

| bond | length (Å) |
| --- | --- |
| C1-N2 | 1.457 |
| N2-C3 | 1.445 |
| C3-C4 | 1.547 |
| C4-C5 | 1.549 |
| C5-C6 | 1.520 |
| C6-C7 | 1.537 |
| C7-B8 | 1.596 |
| B8-O9 | 1.358 |
| B8-O10 | 1.372 |
| C7-C11 | 1.548 |
| C11-C12 | 1.518 |
| C12-O13 | 1.416 |
| O13-C14 | 1.419 |
| C14-C15 | 1.522 |
| C5-C16 | 1.550 |
| C16-N17 | 1.455 |
| N17-C18 | 1.459 |
| N17-C19 | 1.373 |
| C19:N20 | 1.371 |
| N20:C21 | 1.319 |
| C21:N22 | 1.331 |
| N22:N23 | 1.360 |
| C16-C3 | 1.536 |
| N23:C19 | 1.329 |
| C15-C7 | 1.542 |

| angle | value (degrees) |
| --- | --- |
| C1-N2-C3 | 112.0 |
| N2-C3-C4 | 121.2 |
| N2-C3-C16 | 117.5 |
| C4-C3-C16 | 88.7 |
| C3-C4-C5 | 88.6 |
| C4-C5-C6 | 117.9 |
| C4-C5-C16 | 88.2 |
| C6-C5-C16 | 117.0 |
| C5-C6-C7 | 116.6 |
| C6-C7-B8 | 110.7 |
| C6-C7-C11 | 106.6 |
| C6-C7-C15 | 110.2 |
| B8-C7-C11 | 108.4 |
| B8-C7-C15 | 113.4 |

## C=C[C@H](C)S/C=C/C(F)(F)F

| bond | length (Å) |
| --- | --- |
| C1=C2 | 1.333 |
| C2-C3 | 1.491 |
| C3-C4 | 1.523 |
| C3-S5 | 1.830 |
| S5-C6 | 1.738 |
| C6=C7 | 1.334 |
| C7-C8 | 1.487 |
| C8-F9 | 1.342 |
| C8-F10 | 1.342 |
| C8-F11 | 1.337 |

| angle | value (degrees) |
| --- | --- |
| C1-C2-C3 | 123.8 |
| C2-C3-C4 | 112.1 |
| C2-C3-S5 | 110.7 |
| C4-C3-S5 | 106.2 |
| C3-S5-C6 | 100.6 |
| S5-C6-C7 | 123.5 |
| C6-C7-C8 | 121.8 |
| C7-C8-F9 | 111.3 |
| C7-C8-F10 | 111.6 |
| C7-C8-F11 | 113.0 |
| F9-C8-F10 | 106.3 |
| F9-C8-F11 | 107.2 |
| F10-C8-F11 | 107.1 |

## C=C[C@H](C)S/C=C\C(F)(F)F

| bond | length (Å) |
| --- | --- |
| C1=C2 | 1.333 |
| C2-C3 | 1.491 |
| C3-C4 | 1.524 |
| C3-S5 | 1.829 |
| S5-C6 | 1.739 |
| C6=C7 | 1.337 |
| C7-C8 | 1.486 |
| C8-F9 | 1.342 |
| C8-F10 | 1.335 |
| C8-F11 | 1.342 |

| angle | value (degrees) |
| --- | --- |
| C1-C2-C3 | 123.8 |
| C2-C3-C4 | 112.0 |
| C2-C3-S5 | 111.3 |
| C4-C3-S5 | 105.7 |
| C3-S5-C6 | 99.9 |
| S5-C6-C7 | 128.7 |
| C6-C7-C8 | 126.5 |
| C7-C8-F9 | 111.3 |
| C7-C8-F10 | 113.2 |
| C7-C8-F11 | 111.2 |
| F9-C8-F10 | 107.2 |
| F9-C8-F11 | 106.3 |
| F10-C8-F11 | 107.2 |